Conformers of C(=C/C1CCC1)/CCc1ccccc1, computed (isolated molecules, atoms numbered as in the SMILES, hydrogens last, from a machine-learned potential, ±0.1 kcal/mol)

{"conformer": "1", "shape": "C1-C2-C3-C4 131°; C2-C1-C7-C8 103°; C1-C7-C8-C9 -68°; C7-C8-C9-C10 -79°", "energy_above_the_lowest_kcal_per_mol": 0.00}
{"conformer": "2", "shape": "C1-C2-C3-C4 130°; C2-C1-C7-C8 114°; C1-C7-C8-C9 178°; C7-C8-C9-C10 95°", "energy_above_the_lowest_kcal_per_mol": 1.67}
{"conformer": "3", "shape": "C1-C2-C3-C4 137°; C2-C1-C7-C8 90°; C1-C7-C8-C9 62°; C7-C8-C9-C10 82°", "energy_above_the_lowest_kcal_per_mol": 1.89}
{"conformer": "4", "shape": "C1-C2-C3-C4 -178°; C2-C1-C7-C8 107°; C1-C7-C8-C9 180°; C7-C8-C9-C10 90°", "energy_above_the_lowest_kcal_per_mol": 2.30}